# Isomers (calculated, isolated molecules, 298.15 K)

## C10H15NO2 (±0.2 kcal/mol)

{"isomer": "N#CC[C@H]1CC[C@H](CC(=O)O)CC1", "delta_h_relative_to_the_lowest_isomer_listed_kcal_per_mol": 0.0}
{"isomer": "N#CC[C@H]1CC[C@@H](CC(=O)O)CC1", "delta_h_relative_to_the_lowest_isomer_listed_kcal_per_mol": 1.7}

## C5H6Cl2O2 (±0.4 kcal/mol)

{"isomer": "O=C(Cl)CCC(=O)CCl", "delta_h_relative_to_the_lowest_isomer_listed_kcal_per_mol": 0.0}
{"isomer": "O=C(CCl)CC(=O)CCl", "delta_h_relative_to_the_lowest_isomer_listed_kcal_per_mol": 10.6}

## C6H11NOS (±0.19 kcal/mol)

{"isomer": "C=C(CO/C=C\\N)SC", "delta_h_relative_to_the_lowest_isomer_listed_kcal_per_mol": 0.0}
{"isomer": "C=C(CO/C=C/N)SC", "delta_h_relative_to_the_lowest_isomer_listed_kcal_per_mol": 4.0}